## Calculated reaction enthalpies from bond strengths (isolated molecules, 298.15 K, bond dissociation enthalpies in kJ/mol, machine-learned potential, ±2 kJ/mol)

CC(CC=O)N(C)C + S (hydrogen sulfide) -> CS (methanethiol) + CN(C)CCC=O; broken C-C in CC(CC=O)N(C)C 334.5, S-H in S (hydrogen sulfide) 380.5; formed C-S in CS (methanethiol) 311.1, C-H in CN(C)CCC=O 380.3; ΔH 715.0 - 691.4 = 23.6 kJ/mol